Computed conformers (isolated molecules, atoms numbered as in the SMILES, hydrogens last, ±0.1 kcal/mol)

C=C/C=C(\C#N)C(=O)C1CCC1:

conformer: shape, relative energy (kcal/mol)
1: C1-C2-C3-C4 180°; C3-C4-C7-O8 -2°; C4-C7-C9-C10 178°, 0.00
2: C1-C2-C3-C4 179°; C3-C4-C7-O8 -3°; C4-C7-C9-C10 79°, 0.35

[C-]#[N+]COC(F)(F)F:

1: N2-C3-O4-C5 -87°; C3-O4-C5-F6 -179°, 0.00
2: N2-C3-O4-C5 180°; C3-O4-C5-F6 60°, 0.91

N#C[C@@H](NC(=O)NN)c1nnsc1C(=O)[C@@H](N)OC(F)(F)F:

1: C2-C3-N4-C5 -101°; C3-N4-C5-O6 -12°; N4-C5-N7-N8 10°; C5-N7-N8-H26 -135°; C2-C3-C9-N10 121°; hydrogen bond N4-H···O15 2.19 Å, 0.00
2: C2-C3-N4-C5 -144°; C3-N4-C5-O6 10°; N4-C5-N7-N8 -168°; C5-N7-N8-H26 -88°; C2-C3-C9-N10 118°; hydrogen bond N4-H···O15 2.07 Å, 0.45
3: C2-C3-N4-C5 -75°; C3-N4-C5-O6 -11°; N4-C5-N7-N8 168°; C5-N7-N8-H26 87°; C2-C3-C9-N10 -93°, 1.28
4: C2-C3-N4-C5 -103°; C3-N4-C5-O6 -12°; N4-C5-N7-N8 11°; C5-N7-N8-H26 104°; C2-C3-C9-N10 118°; hydrogen bond N4-H···O15 2.18 Å, 1.41
5: C2-C3-N4-C5 -76°; C3-N4-C5-O6 -12°; N4-C5-N7-N8 169°; C5-N7-N8-H26 88°; C2-C3-C9-N10 -90°, 1.81